Effects of one substituent (computed, isolated molecules, 298.15 K, from a machine-learned potential, ±0.5 kcal/mol)

Bond dissociation enthalpy

substituent,molecule,product,bond dissociation enthalpy (kcal/mol)
methoxymethyl,COCCC(O)(OC)c1ccc(OC)cc1,COCC[C](O)c1ccc(OC)cc1 + C[O],79.8
H,COc1ccc(C(C)(O)OC)cc1,COc1ccc([C](C)O)cc1 + C[O],80.1
carboxymethyl,COc1ccc(C(O)(CCC(=O)O)OC)cc1,COc1ccc([C](O)CCC(=O)O)cc1 + C[O],80.2
allyl,C=CCCC(O)(OC)c1ccc(OC)cc1,C=CCC[C](O)c1ccc(OC)cc1 + C[O],80.6
amino,COc1ccc(C(O)(CN)OC)cc1,COc1ccc([C](O)CN)cc1 + C[O],80.8
cyano,COc1ccc(C(O)(CC#N)OC)cc1,COc1ccc([C](O)CC#N)cc1 + C[O],82.2

substituent,molecule,product,bond dissociation enthalpy (kcal/mol)
aminomethyl,CC(CCCN)C(=O)O,CC([CH]CCN)C(=O)O + [H],97.2
methylsulfonyl,CC(CCS(C)(=O)=O)C(=O)O,CC([CH]CS(C)(=O)=O)C(=O)O + [H],97.5
acetamido,CC(=O)NCCC(C)C(=O)O,CC(=O)NC[CH]C(C)C(=O)O + [H],97.6
dimethylamino,CC(CCN(C)C)C(=O)O,CC([CH]CN(C)C)C(=O)O + [H],97.9
amino,CC(CCN)C(=O)O,CC([CH]CN)C(=O)O + [H],98.0
bromo,CC(CCBr)C(=O)O,CC([CH]CBr)C(=O)O + [H],98.2
tert-butyl,CC(CCC(C)(C)C)C(=O)O,CC([CH]CC(C)(C)C)C(=O)O + [H],98.8
carbamoyl,CC(CCC(N)=O)C(=O)O,CC([CH]CC(N)=O)C(=O)O + [H],98.9
hydroxymethyl,CC(CCCO)C(=O)O,CC([CH]CCO)C(=O)O + [H],98.9
methylthio,CSCCC(C)C(=O)O,CSC[CH]C(C)C(=O)O + [H],99.3
mercapto,CC(CCS)C(=O)O,CC([CH]CS)C(=O)O + [H],99.4
hydroxy,CC(CCO)C(=O)O,CC([CH]CO)C(=O)O + [H],99.4
formyl,CC(CCC=O)C(=O)O,CC([CH]CC=O)C(=O)O + [H],99.4
H,CCC(C)C(=O)O,C[CH]C(C)C(=O)O + [H],99.6
isopropyl,CC(C)CCC(C)C(=O)O,CC(C)C[CH]C(C)C(=O)O + [H],99.6
methoxy,COCCC(C)C(=O)O,COC[CH]C(C)C(=O)O + [H],99.7
ethyl,CCCCC(C)C(=O)O,CCC[CH]C(C)C(=O)O + [H],99.8
cyclopropyl,CC(CCC1CC1)C(=O)O,CC([CH]CC1CC1)C(=O)O + [H],99.9
phenyl,CC(CCc1ccccc1)C(=O)O,CC([CH]Cc1ccccc1)C(=O)O + [H],99.9
methyl,CCCC(C)C(=O)O,CC[CH]C(C)C(=O)O + [H],99.9
vinyl,C=CCCC(C)C(=O)O,C=CC[CH]C(C)C(=O)O + [H],100.1
benzyl,CC(CCCc1ccccc1)C(=O)O,CC([CH]CCc1ccccc1)C(=O)O + [H],100.1
acetyl,CC(=O)CCC(C)C(=O)O,CC(=O)C[CH]C(C)C(=O)O + [H],100.3
chloro,CC(CCCl)C(=O)O,CC([CH]CCl)C(=O)O + [H],100.3
acetoxy,CC(=O)OCCC(C)C(=O)O,CC(=O)OC[CH]C(C)C(=O)O + [H],100.6
trifluoromethyl,CC(CCC(F)(F)F)C(=O)O,CC([CH]CC(F)(F)F)C(=O)O + [H],100.8
methoxycarbonyl,COC(=O)CCC(C)C(=O)O,COC(=O)C[CH]C(C)C(=O)O + [H],100.9
carboxy,CC(CCC(=O)O)C(=O)O,CC([CH]CC(=O)O)C(=O)O + [H],100.9
nitro,CC(CC[N+](=O)[O-])C(=O)O,CC([CH]C[N+](=O)[O-])C(=O)O + [H],101.0
fluoro,CC(CCF)C(=O)O,CC([CH]CF)C(=O)O + [H],101.0
ethynyl,C#CCCC(C)C(=O)O,C#CC[CH]C(C)C(=O)O + [H],101.2
cyano,CC(CCC#N)C(=O)O,CC([CH]CC#N)C(=O)O + [H],102.0

Proton affinity

substituent,molecule,product,proton affinity (kcal/mol)
trifluoromethyl,CCc1nccc(C(F)(F)F)n1,CCc1nc(C(F)(F)F)cc[nH+]1,210.6
methylsulfonyl,CCc1nccc(S(C)(=O)=O)n1,CCc1nc(S(C)(=O)=O)cc[nH+]1,211.5
formyl,CCc1nccc(C=O)n1,CCc1nc(C=O)cc[nH+]1,213.7
methylsulfinyl,CCc1nccc(S(C)=O)n1,CCc1nc(S(C)=O)cc[nH+]1,216.0
bromo,CCc1nccc(Br)n1,CCc1nc(Br)cc[nH+]1,216.3
methoxycarbonyl,CCc1nccc(C(=O)OC)n1,CCc1nc(C(=O)OC)cc[nH+]1,217.7
H,CCc1ncccn1,CCc1nccc[nH+]1,218.9
acetoxy,CCc1nccc(OC(C)=O)n1,CCc1nc(OC(C)=O)cc[nH+]1,222.8
hydroxy,CCc1nccc(O)n1,CCc1nc(O)cc[nH+]1,223.0
isopropyl,CCc1nccc(C(C)C)n1,CCc1nc(C(C)C)cc[nH+]1,224.6
benzyl,CCc1nccc(Cc2ccccc2)n1,CCc1nc(Cc2ccccc2)cc[nH+]1,225.7
aminomethyl,CCc1nccc(CN)n1,CCc1nc(CN)cc[nH+]1,225.9
isopropenyl,C=C(C)c1ccnc(CC)n1,C=C(C)c1cc[nH+]c(CC)n1,226.0
phenyl,CCc1nccc(-c2ccccc2)n1,CCc1nc(-c2ccccc2)cc[nH+]1,226.8
amino,CCc1nccc(N)n1,CCc1nc(N)cc[nH+]1,232.4
dimethylamino,CCc1nccc(N(C)C)n1,CCc1nc(N(C)C)cc[nH+]1,238.3